**Bonds broken and formed, calculated (gas phase, 298.15 K, bond dissociation enthalpies in kJ/mol, from a machine-learned potential, ±2 kJ/mol)**

BrC1CCCC1Br + C (methane) -> CC1CCC(Br)C1Br + [H][H] (hydrogen); broken C-H in BrC1CCCC1Br 393, C-H in C (methane) 438; formed C-C in CC1CCC(Br)C1Br 350, H-H in [H][H] (hydrogen) 435; ΔH 831 - 785 = 46 kJ/mol

O=[N+]([O-])c1ccc([N+](=O)[O-])nn1 + N (ammonia) -> Nc1ccc([N+](=O)[O-])nn1 + O=[NH+][O-]; broken C-N in O=[N+]([O-])c1ccc([N+](=O)[O-])nn1 264, N-H in N (ammonia) 449; formed C-N in Nc1ccc([N+](=O)[O-])nn1 459, N-H in O=[NH+][O-] 294; ΔH 713 - 753 = -40 kJ/mol

NC(=O)c1cccc(N)c1 + BrBr (bromine) -> NC(=O)c1cccc(Br)c1 + NBr; broken C-N in NC(=O)c1cccc(N)c1 439, Br-Br in BrBr (bromine) 192; formed C-Br in NC(=O)c1cccc(Br)c1 343, N-Br in NBr 218; ΔH 631 - 561 = 70 kJ/mol